**Calculated tautomeric equilibria (gas phase, 298.15 K, from a machine-learned potential, ±0.016 eV)**

{"tautomer_a": "N=C(O)N1CCC=C1O", "tautomer_b": "NC(=O)N1CCCC1=O", "delta_h_a_to_b_ev": -1.772, "delta_g_a_to_b_ev": -1.767}
{"tautomer_a": "N=C(O)N1CCCC1=O", "tautomer_b": "NC(=O)N1CCCC1=O", "delta_h_a_to_b_ev": -0.796, "delta_g_a_to_b_ev": -0.806}
{"tautomer_a": "NC1C=C(O)N(S)C1", "tautomer_b": "NC1CC(=O)N(S)C1", "delta_h_a_to_b_ev": -0.924, "delta_g_a_to_b_ev": -0.943}
{"tautomer_a": "NCC1C=C(O)N(F)C1", "tautomer_b": "NCC1CC(=O)N(F)C1", "delta_h_a_to_b_ev": -0.680, "delta_g_a_to_b_ev": -0.690}
{"tautomer_a": "NCC1C=C(O)N(O)C1", "tautomer_b": "NCC1CC(=O)N(O)C1", "delta_h_a_to_b_ev": -0.949, "delta_g_a_to_b_ev": -0.960}
{"tautomer_a": "NCC1C=C(O)N(S)C1", "tautomer_b": "NCC1CC(=O)N(S)C1", "delta_h_a_to_b_ev": -0.899, "delta_g_a_to_b_ev": -0.939}
{"tautomer_a": "NCC1C=C(O)NC1", "tautomer_b": "NCC1CNC(=O)C1", "delta_h_a_to_b_ev": -1.156, "delta_g_a_to_b_ev": -1.152}
{"tautomer_a": "NCC1CN=C(O)C1", "tautomer_b": "NCC1CNC(=O)C1", "delta_h_a_to_b_ev": -0.501, "delta_g_a_to_b_ev": -0.509}
{"tautomer_a": "NCN1CCC=C1O", "tautomer_b": "NCN1CCCC1=O", "delta_h_a_to_b_ev": -1.104, "delta_g_a_to_b_ev": -1.151}
{"tautomer_a": "NN1CC(Cl)C=C1O", "tautomer_b": "NN1CC(Cl)CC1=O", "delta_h_a_to_b_ev": -0.913, "delta_g_a_to_b_ev": -0.942}
{"tautomer_a": "NN1CC(O)C=C1O", "tautomer_b": "NN1CC(O)CC1=O", "delta_h_a_to_b_ev": -0.929, "delta_g_a_to_b_ev": -0.958}
{"tautomer_a": "NN1CC(S)C=C1O", "tautomer_b": "NN1CC(S)CC1=O", "delta_h_a_to_b_ev": -0.954, "delta_g_a_to_b_ev": -0.985}
{"tautomer_a": "NN1CCC=C1O", "tautomer_b": "NN1CCCC1=O", "delta_h_a_to_b_ev": -1.043, "delta_g_a_to_b_ev": -1.075}
{"tautomer_a": "OC1=CC(Br)CN1F", "tautomer_b": "O=C1CC(Br)CN1F", "delta_h_a_to_b_ev": -0.589, "delta_g_a_to_b_ev": -0.570}